Conformers (calculated, gas phase, atoms numbered as in the SMILES, hydrogens last, from a machine-learned potential, ±0.4 kJ/mol)

**CC(=O)Nc1ccc2ccc(NC(C)=O)nc2c1**

| conformer | shape | relative energy (kJ/mol) |
| --- | --- | --- |
| 1 | C1-C2-N4-C5 178°; C2-N4-C5-C6 2°; C10-C11-N12-C13 0°; C11-N12-C13-C14 178° | 0.0 |
| 2 | C1-C2-N4-C5 180°; C2-N4-C5-C6 0°; C10-C11-N12-C13 1°; C11-N12-C13-C14 180° | 0.0 |
| 3 | C1-C2-N4-C5 178°; C2-N4-C5-C6 -178°; C10-C11-N12-C13 1°; C11-N12-C13-C14 178° | 0.6 |
| 4 | C1-C2-N4-C5 178°; C2-N4-C5-C6 2°; C10-C11-N12-C13 180°; C11-N12-C13-C14 0° | 11.2 |
| 5 | C1-C2-N4-C5 0°; C2-N4-C5-C6 -178°; C10-C11-N12-C13 0°; C11-N12-C13-C14 -180° | 12.3 |

**C#CC/C=C/C(=O)CC(C)C**

| conformer | shape | relative energy (kJ/mol) |
| --- | --- | --- |
| 1 | C2-C3-C4-C5 1°; C4-C5-C6-O7 1°; C5-C6-C8-C9 -172°; C6-C8-C9-C10 -167° | 0.0 |
| 2 | C2-C3-C4-C5 0°; C4-C5-C6-O7 -3°; C5-C6-C8-C9 -71°; C6-C8-C9-C10 -62° | 1.6 |
| 3 | C2-C3-C4-C5 -2°; C4-C5-C6-O7 177°; C5-C6-C8-C9 -172°; C6-C8-C9-C10 70° | 1.9 |
| 4 | C2-C3-C4-C5 -122°; C4-C5-C6-O7 -177°; C5-C6-C8-C9 174°; C6-C8-C9-C10 -70° | 3.7 |
| 5 | C2-C3-C4-C5 -1°; C4-C5-C6-O7 176°; C5-C6-C8-C9 -78°; C6-C8-C9-C10 -61° | 3.7 |

**C#CC/C=C\C(=O)CC(C)C**

| conformer | shape | relative energy (kJ/mol) |
| --- | --- | --- |
| 1 | C2-C3-C4-C5 -172°; C4-C5-C6-O7 -6°; C5-C6-C8-C9 -170°; C6-C8-C9-C10 69° | 0.0 |
| 2 | C2-C3-C4-C5 -152°; C4-C5-C6-O7 -16°; C5-C6-C8-C9 175°; C6-C8-C9-C10 166° | 0.6 |
| 3 | C2-C3-C4-C5 -153°; C4-C5-C6-O7 -17°; C5-C6-C8-C9 -66°; C6-C8-C9-C10 177° | 1.5 |
| 4 | C2-C3-C4-C5 -152°; C4-C5-C6-O7 -18°; C5-C6-C8-C9 -65°; C6-C8-C9-C10 178° | 1.5 |
| 5 | C2-C3-C4-C5 -146°; C4-C5-C6-O7 -20°; C5-C6-C8-C9 -64°; C6-C8-C9-C10 178° | 1.6 |

**C=C[C@H]1CCC[C@H]2[C@H]([C@H](O)c3ccc[nH]3)CCO[C@H]21**

| conformer | shape | relative energy (kJ/mol) |
| --- | --- | --- |
| 1 | C1-C2-C3-C4 -125°; C7-C8-C9-O10 174°; C8-C9-O10-H33 -177°; C8-C9-C11-C12 -115°; C2 on C3 equatorial; C8 on C7 equatorial; O18 on C19 axial; C6 on C7 axial; C9 on C8 axial; C3 on C19 equatorial | 0.0 |
| 2 | C1-C2-C3-C4 -125°; C7-C8-C9-O10 -172°; C8-C9-O10-H33 -81°; C8-C9-C11-C12 24°; C2 on C3 equatorial; C8 on C7 equatorial; O18 on C19 axial; C6 on C7 axial; C9 on C8 axial; C3 on C19 equatorial | 6.7 |
| 3 | C1-C2-C3-C4 4°; C7-C8-C9-O10 -63°; C8-C9-O10-H33 168°; C8-C9-C11-C12 -79°; C2 on C3 equatorial; C8 on C7 equatorial; O18 on C19 axial; C6 on C7 axial; C9 on C8 axial; C3 on C19 equatorial | 8.4 |
| 4 | C1-C2-C3-C4 3°; C7-C8-C9-O10 -68°; C8-C9-O10-H33 -70°; C8-C9-C11-C12 -18°; C2 on C3 equatorial; C8 on C7 equatorial; O18 on C19 axial; C6 on C7 axial; C9 on C8 axial; C3 on C19 equatorial | 10.7 |
| 5 | C1-C2-C3-C4 3°; C7-C8-C9-O10 178°; C8-C9-O10-H33 -178°; C8-C9-C11-C12 -103° | 12.8 |

**C=C[C@H]1CCC[C@H]2[C@H]([C@H](O)c3ccc[nH]3)CCO[C@@H]21**

| conformer | shape | relative energy (kJ/mol) |
| --- | --- | --- |
| 1 | C1-C2-C3-C4 -1°; C7-C8-C9-O10 -58°; C8-C9-O10-H33 174°; C8-C9-C11-C12 -87°; C2 on C3 equatorial; C8 on C7 equatorial; O18 on C19 equatorial; C6 on C7 equatorial; C9 on C8 equatorial; C3 on C19 equatorial | 0.0 |
| 2 | C1-C2-C3-C4 112°; C7-C8-C9-O10 -62°; C8-C9-O10-H33 -55°; C8-C9-C11-C12 -33°; C2 on C3 equatorial; C8 on C7 equatorial; O18 on C19 equatorial; C6 on C7 equatorial; C9 on C8 equatorial; C3 on C19 equatorial | 2.9 |
| 3 | C1-C2-C3-C4 -1°; C7-C8-C9-O10 -176°; C8-C9-O10-H33 -172°; C8-C9-C11-C12 -123°; C2 on C3 equatorial; C8 on C7 equatorial; O18 on C19 equatorial; C6 on C7 equatorial; C9 on C8 equatorial; C3 on C19 equatorial | 4.6 |
| 4 | C1-C2-C3-C4 1°; C7-C8-C9-O10 -63°; C8-C9-O10-H33 17°; C8-C9-C11-C12 -57°; hydrogen bond O10-H···O18 1.91 Å | 16.3 |
| 5 | C1-C2-C3-C4 0°; C7-C8-C9-O10 -179°; C8-C9-O10-H33 -177°; C8-C9-C11-C12 -106° | 19.5 |

**C=C[C@H]1CCC[C@H]2[C@@H]([C@@H](O)c3ccc[nH]3)CCO[C@H]21**

| conformer | shape | relative energy (kJ/mol) |
| --- | --- | --- |
| 1 | C1-C2-C3-C4 119°; C7-C8-C9-O10 -173°; C8-C9-O10-H33 177°; C8-C9-C11-C12 115°; C2 on C3 equatorial; C8 on C7 equatorial; O18 on C19 axial; C6 on C7 axial; C9 on C8 equatorial; C3 on C19 equatorial | 0.0 |
| 2 | C1-C2-C3-C4 2°; C7-C8-C9-O10 -175°; C8-C9-O10-H33 178°; C8-C9-C11-C12 110°; C2 on C3 equatorial; C8 on C7 equatorial; O18 on C19 axial; C6 on C7 axial; C9 on C8 equatorial; C3 on C19 equatorial | 4.2 |
| 3 | C1-C2-C3-C4 -124°; C7-C8-C9-O10 -175°; C8-C9-O10-H33 177°; C8-C9-C11-C12 111°; C2 on C3 equatorial; C8 on C7 equatorial; O18 on C19 axial; C6 on C7 axial; C9 on C8 equatorial; C3 on C19 equatorial | 6.6 |
| 4 | C1-C2-C3-C4 118°; C7-C8-C9-O10 179°; C8-C9-O10-H33 83°; C8-C9-C11-C12 -30°; C2 on C3 equatorial; C8 on C7 equatorial; O18 on C19 axial; C6 on C7 axial; C9 on C8 equatorial; C3 on C19 equatorial | 7.4 |
| 5 | C1-C2-C3-C4 117°; C7-C8-C9-O10 -177°; C8-C9-O10-H33 157°; C8-C9-C11-C12 -64°; C2 on C3 equatorial; C8 on C7 equatorial; O18 on C19 axial; C6 on C7 axial; C9 on C8 equatorial; C3 on C19 equatorial | 8.3 |